## Computed bonds broken and formed (isolated molecules, 298.15 K, bond dissociation enthalpies in kcal/mol, ±0.5 kcal/mol)

CC=NCC(C)(C)C + Br → CC=NBr + CC(C)(C)C: ΔH 17.7 kcal/mol
  broken: N-C in CC=NCC(C)(C)C 76.4, Br-H in Br 87.2
  formed: N-Br in CC=NBr 43.4, C-H in CC(C)(C)C 102.5